## Geometry, calculated (gas phase, Å, at the energy minimum)

33
C9H13BN6O4
H 0.92 -4.43 0.07
H 1.82 0.38 -0.49
C 0.23 1.23 0.73
C 0.79 -3.41 0.38
H -0.55 0.03 3.16
H -1.87 0.94 2.43
H 2.01 -0.01 2.25
C 0.26 -0.34 -2.47
H -1.15 -2.67 -0.35
N -2.49 1.30 -3.81
H 1.00 -1.11 -2.33
C -1.32 0.83 -3.07
H -1.95 -0.82 2.50
C -1.28 0.03 2.36
N 0.21 0.77 -1.70
B 1.20 1.72 1.91
C -0.59 -0.05 0.99
O -2.99 2.35 -3.43
O 1.22 3.04 2.28
N 1.72 -2.77 1.11
O -2.87 0.61 -4.74
H -0.51 2.02 0.56
C 1.04 1.14 -0.57
H 1.51 2.09 -0.80
C -0.24 -2.51 0.19
C 0.17 -1.33 0.85
N -0.71 -0.33 -3.36
O 2.08 0.92 2.54
N 1.37 -1.50 1.41
H 0.57 3.57 1.82
H -1.38 -0.09 0.23
N -0.82 1.54 -2.08
H 2.60 -3.12 1.44
SMILES: C[C@H](c1cc[nH]n1)[C@H](Cn1cnc([N+](=O)[O-])n1)B(O)O